Calculated bond lengths and angles of CCc1ccc2ccc(C(C)(C)C)nc2c1 (isolated molecules, atoms numbered as in the SMILES, hydrogens last)

bond	length (Å)
C1-C2	1.528
C2-C3	1.503
C3:C4	1.421
C4:C5	1.368
C5:C6	1.417
C6:C7	1.409
C7:C8	1.370
C8:C9	1.419
C9-C10	1.525
C10-C11	1.526
C10-C12	1.531
C10-C13	1.531
C9:N14	1.319
N14:C15	1.359
C15:C16	1.417
C16:C3	1.372
C15:C6	1.415

angle	value (degrees)
C1-C2-C3	111.9
C2-C3-C4	119.4
C2-C3-C16	121.5
C4-C3-C16	119.1
C3-C4-C5	121.1
C4-C5-C6	120.3
C5-C6-C7	123.6
C5-C6-C15	119.2
C7-C6-C15	117.2
C6-C7-C8	119.5
C7-C8-C9	119.5
C8-C9-C10	122.4
C8-C9-N14	122.1
C10-C9-N14	115.5